Geometry, calculated (isolated molecules, Å, at the energy minimum)

CP(C)C(=N)CO, C4H10NOP:

Rotational constants (GHz): 3.726, 1.392, 1.120

17
C4H10NOP
C -0.409 -1.941 0.993
C -1.866 -0.085 -0.537
C 0.878 0.308 -0.098
C 0.922 1.538 -0.976
H -0.049 2.041 -0.922
H 0.500 -2.513 1.172
H -2.687 -0.795 -0.628
H 1.651 -0.578 1.414
O 1.940 2.420 -0.596
H -1.983 0.479 0.387
P -0.287 -1.027 -0.590
H -1.922 0.595 -1.385
N 1.721 0.270 0.859
H 2.357 2.009 0.175
H -1.227 -2.656 0.905
H -0.601 -1.284 1.841
H 1.063 1.218 -2.014

CSc1nc(P(C)C)ccc1CCCc1cccnn1, C15H20N3PS:

Rotational constants (GHz): 0.377, 0.274, 0.203

40
C15H20N3PS
C 2.914 0.880 -1.991
H -2.032 3.186 1.049
H -2.169 -1.609 -1.553
H -1.823 0.340 3.926
C -0.364 -2.779 -1.721
H 2.682 -0.752 0.603
H -0.805 -3.714 -1.401
C -1.325 -2.422 3.220
C 1.731 0.605 -2.925
H -2.541 2.403 -0.458
H 0.861 -1.955 1.774
N -0.827 0.804 0.838
C -0.583 -0.401 1.383
C 0.163 1.443 0.224
C -0.466 -0.477 -2.232
C 0.677 -0.987 1.332
N 0.932 -2.839 -2.008
H 3.437 1.704 -0.078
H -2.240 4.161 -0.428
C 2.544 1.619 -0.699
H 1.092 1.488 -3.001
H -2.124 -2.830 3.838
S -0.211 3.010 -0.506
P -2.075 -1.224 2.047
N 1.565 -1.732 -2.396
H 3.655 1.480 -2.522
H -0.968 0.477 -2.324
C -2.615 0.075 3.225
C 0.902 -0.579 -2.501
H 2.237 2.637 -0.940
H -0.578 -1.958 3.865
H 3.387 -0.075 -1.757
H -3.483 -0.284 3.777
C 1.699 -0.306 0.680
C -1.121 -1.613 -1.815
H 2.119 0.393 -3.923
H -2.902 0.959 2.660
H -0.873 -3.251 2.679
C -1.934 3.196 -0.032
C 1.465 0.928 0.091

N#CC[C@H]1C[C@@H]1c1ccc(Cl)cc1, C11H10ClN:

Rotational constants (GHz): 2.620, 0.242, 0.234

23
C11H10ClN
N 4.022 -0.046 3.268
H 2.794 -1.734 0.919
C -2.439 1.566 -0.546
H 1.650 -1.838 2.250
C 0.772 -0.447 -0.332
C -2.773 -0.567 -1.623
H 0.798 0.493 1.661
C -3.253 0.672 -1.229
H -3.418 -1.251 -2.155
C 2.261 -1.147 1.669
H -2.828 2.528 -0.248
C -0.618 -0.034 -0.639
C 1.402 -0.106 0.994
H -0.504 1.914 0.276
Cl -4.886 1.113 -1.594
C -1.128 1.208 -0.256
C 3.252 -0.542 2.564
C -1.460 -0.910 -1.325
H 2.860 0.263 -0.632
H 1.641 1.598 -0.407
H 1.043 -1.415 -0.736
H -1.083 -1.877 -1.632
C 1.894 0.560 -0.250

COc1ccc(F)cn1, C6H6FNO:

Rotational constants (GHz): 4.949, 1.028, 0.856

15
C6H6FNO
O 1.043 1.371 0.671
C 0.358 0.447 -1.364
H 0.943 1.197 -1.873
C 1.008 1.337 2.095
C -1.085 -1.430 -1.297
C 0.322 0.425 0.039
N -0.364 -0.453 0.744
C -1.069 -1.381 0.075
C -0.365 -0.506 -2.045
H 1.381 0.385 2.467
H 1.648 2.151 2.416
F -1.802 -2.377 -1.924
H -0.007 1.481 2.460
H -1.629 -2.099 0.658
H -0.382 -0.549 -3.124

N#CCCC(=O)O/N=C/Cc1ccccc1, C12H12N2O2:

Rotational constants (GHz): 1.048, 0.184, 0.170

28
C12H12N2O2
C 4.401 0.575 1.590
C -5.237 1.636 -0.336
C 3.307 -1.505 1.061
H 0.876 -1.449 -1.502
C -4.427 1.271 -1.497
H 5.423 -1.295 1.340
C 0.803 -1.628 0.734
H 0.032 -1.420 1.475
H -2.560 1.209 -0.388
H 5.302 1.133 1.801
H 3.363 -2.568 0.865
C 4.469 -0.788 1.331
C 3.167 1.220 1.578
N -0.846 -0.667 -0.701
H 1.006 -2.700 0.748
C 2.010 0.503 1.304
C -2.307 0.245 -2.268
C 2.070 -0.867 1.047
H -5.010 0.621 -2.146
C -3.141 0.578 -1.059
H 1.051 1.005 1.291
H -3.350 -0.333 -0.501
N -5.856 1.915 0.600
H 3.108 2.280 1.781
O -2.616 0.503 -3.396
C 0.282 -1.252 -0.614
H -4.202 2.169 -2.069
O -1.117 -0.389 -2.068

N#CCCC(=O)O/N=C\Cc1ccccc1, C12H12N2O2:

Rotational constants (GHz): 1.277, 0.192, 0.187

28
C12H12N2O2
H -0.969 -2.949 0.850
C 1.224 -3.532 -2.465
C 1.702 -1.501 -0.629
N -2.947 5.825 0.926
C 0.336 -3.316 -1.417
C 0.568 -2.300 -0.492
H 3.473 -1.100 -1.766
H 1.035 -4.326 -3.174
O 0.796 2.253 2.231
C 2.354 -2.734 -2.596
C -1.395 -0.983 0.211
H -0.918 4.234 2.731
N -1.366 0.267 0.463
H 3.048 -2.904 -3.407
C -0.153 1.901 1.590
H -2.214 2.427 1.508
O -0.228 0.582 1.252
H 0.109 -1.720 1.525
H -1.334 2.782 0.054
C -1.003 4.226 1.646
C -0.415 -2.038 0.627
C 2.592 -1.720 -1.674
H -0.061 4.605 1.255
H -2.235 -1.262 -0.414
C -2.082 5.129 1.249
C -1.264 2.811 1.140
H -0.539 -3.945 -1.313
H 1.886 -0.711 0.087